# Calculated electron affinities of radicals (isolated molecules, 298.15 K, ±0.5 kcal/mol)

radical           anion              electron affinity (kcal/mol)
COC(=O)[CH]C(C)F  COC(=O)[CH-]C(C)F  48.1
N#C[CH]c1ccon1    N#C[CH-]c1ccon1    52.5
CC(O)C([O])P(C)C  CC(O)C([O-])P(C)C  57.5
CC([O])C(O)P(C)C  CC([O-])C(O)P(C)C  63.9
[O]B(O)c1conn1    [O-]B(O)c1conn1    85.2